## Computed isomers of C12H11NO2S (isolated molecules, 298.15 K, ±0.3 kcal/mol)

{"isomer": "C[C@@]1(OC=O)C[C@@H](C#Cc2cccnc2)S1", "relative_enthalpy_kcal_per_mol": 0.0}
{"isomer": "C[C@@]1(OC=O)C[C@H](C#Cc2cccnc2)S1", "relative_enthalpy_kcal_per_mol": 0.1}